# Computed geometry (isolated molecules, Å, at the energy minimum)

19
C7H10OS
H 0.3705 -1.7816 -2.5462
H 0.9652 -0.1426 -2.2576
H -2.0133 -0.9381 -2.3236
C -0.0671 0.0859 0.2960
H 0.2858 2.5408 2.4457
O 0.9700 -0.3432 1.0698
C 0.6708 -1.0744 -1.7737
C -0.4869 -0.8231 -0.8076
H 1.5369 -1.4771 -1.2531
C 1.1946 0.6212 2.0152
C -0.4917 1.3051 0.7226
C -1.6967 -0.2553 -1.5368
S 2.5304 0.4100 3.1073
H -0.7665 -1.7792 -0.3548
H 1.9474 -0.4827 3.9194
H -1.4490 0.6999 -2.0010
H -1.2936 1.8817 0.2977
H -2.5361 -0.1000 -0.8604
C 0.3291 1.6527 1.8410
SMILES: CC(C)c1ccc(S)o1